**Computed geometry and vibrations (isolated molecules, Å, at the energy minimum)**

C=C(C#N)c1ncc(C[C@@](Br)(C#CN)C=O)[nH]1, C11H9BrN4O:

26
C=C(C#N)c1ncc(C[C@@](Br)(C#CN)C=O)[nH]1 C11H9BrN4O
C 2.0134 -3.0726 2.3132
C 1.6883 -2.0440 1.5180
C 2.6177 -0.9835 1.2330
N 3.2545 -0.0643 0.9305
C 0.3830 -1.8657 0.8891
N -0.6957 -2.5954 1.0772
C -1.6632 -1.9996 0.3073
C -1.1616 -0.9029 -0.3520
C -1.7635 0.0858 -1.2861
C -1.5564 1.5453 -0.8735
Br -2.4801 1.8610 0.8650
C -0.1702 1.9456 -0.7752
C 0.9851 2.2759 -0.6211
N 2.2859 2.5940 -0.5240
C -2.3009 2.5005 -1.8051
O -2.9895 2.1228 -2.7137
N 0.1526 -0.8448 0.0237
H 2.9908 -3.1419 2.7632
H 1.2787 -3.8393 2.5070
H -2.6689 -2.3811 0.2733
H -2.8319 -0.0988 -1.3719
H -1.3380 -0.0147 -2.2878
H 2.4736 3.5458 -0.2564
H 2.8544 1.9166 -0.0309
H -2.1512 3.5659 -1.5726
H 0.7932 -0.1107 -0.2300

Harmonic vibrations (cm^-1): 28, 44, 61, 70, 77, 100, 113, 130, 153, 188, 224, 235, 245, 276, 299, 311, 322, 344, 377, 436, 446, 465, 514, 556, 571, 605, 610, 628, 656, 665, 709, 733, 769, 798, 855, 892, 950, 951, 994, 1009, 1031, 1050, 1142, 1153, 1202, 1219, 1228, 1260, 1299, 1336, 1357, 1404, 1411, 1444, 1466, 1478, 1525, 1623, 1655, 1662, 1781, 2273, 2297, 2984, 3044, 3129, 3171, 3258, 3279, 3503, 3617, 3640
Zero-point energy: 116.3 kcal/mol
Entropy at 298.15 K (vibrations below 60 cm^-1 counted as 60): 561.9 J/(mol K)
Rotational constants (GHz): 0.551, 0.259, 0.217

C=C(/C(=N/[C@@H]1CCNCS1)C(=O)O)[C@H]1CCS1, C11H16N2O2S2:

33
C=C(/C(=N/[C@@H]1CCNCS1)C(=O)O)[C@H]1CCS1 C11H16N2O2S2
C 2.4266 2.3812 -0.1599
C 1.3396 1.7806 -0.6580
C 0.9897 0.3928 -0.2825
N -0.1146 -0.0852 -0.7073
C -0.6266 -1.3921 -0.3565
C -1.2768 -1.3607 1.0246
C -2.0109 -2.6624 1.3422
N -1.1825 -3.8607 1.3122
C -0.5512 -4.0630 0.0404
S 0.6065 -2.7409 -0.4881
C 1.9584 -0.3076 0.6519
O 1.7776 -0.4244 1.8351
O 3.0669 -0.7136 0.0193
C 0.3544 2.4375 -1.5852
C -0.9531 2.8965 -0.8950
C -0.6066 4.3917 -0.8411
S 0.7333 4.1660 -2.0717
H 2.6587 3.3992 -0.4367
H 3.0961 1.8749 0.5205
H -1.3936 -1.6234 -1.0986
H -1.9913 -0.5335 1.0412
H -0.5103 -1.1591 1.7730
H -2.8190 -2.8095 0.6204
H -2.4714 -2.5909 2.3265
H -0.4797 -3.8145 2.0395
H -1.3236 -4.1542 -0.7242
H 0.0411 -4.9745 0.0468
H 3.6099 -1.1684 0.6773
H 0.1864 1.7926 -2.4429
H -1.1368 2.4261 0.0690
H -1.8052 2.7111 -1.5443
H -0.2067 4.7134 0.1175
H -1.3854 5.0749 -1.1654

Harmonic vibrations (cm^-1): 28, 45, 59, 67, 83, 96, 104, 124, 156, 184, 199, 230, 231, 293, 310, 322, 362, 407, 425, 454, 504, 523, 548, 568, 596, 648, 676, 694, 707, 710, 725, 770, 785, 795, 802, 832, 864, 887, 898, 955, 956, 985, 998, 1018, 1028, 1047, 1068, 1090, 1114, 1119, 1171, 1174, 1186, 1188, 1220, 1251, 1254, 1284, 1296, 1299, 1312, 1329, 1355, 1365, 1386, 1391, 1400, 1448, 1471, 1480, 1483, 1494, 1502, 1506, 1672, 1678, 1801, 3030, 3036, 3036, 3053, 3072, 3080, 3096, 3108, 3114, 3128, 3129, 3147, 3156, 3249, 3522, 3751
Zero-point energy: 167.5 kcal/mol
Entropy at 298.15 K (vibrations below 60 cm^-1 counted as 60): 560.7 J/(mol K)
Rotational constants (GHz): 0.772, 0.212, 0.189

C=C(/C(=N\[C@@H]1CCNCS1)C(=O)O)[C@@H]1CCS1, C11H16N2O2S2:

33
C=C(/C(=N\[C@@H]1CCNCS1)C(=O)O)[C@@H]1CCS1 C11H16N2O2S2
C -2.3607 -0.9089 -0.0085
C -1.9181 0.1932 0.5994
C -1.3492 1.3078 -0.2028
N -0.3072 1.2972 -0.9425
C 0.5064 0.1105 -1.0861
C 1.9768 0.4881 -0.9881
C 2.8867 -0.7152 -1.1895
N 2.7101 -1.2780 -2.5210
C 1.3936 -1.8504 -2.6957
S 0.1217 -0.5657 -2.7335
C -2.0577 2.6536 -0.1457
O -3.0413 2.8423 0.5171
O -1.4879 3.5920 -0.8959
C -1.9416 0.4366 2.0875
C -0.5328 0.5218 2.7241
C -0.5125 -0.9138 3.2646
S -2.3365 -1.0303 3.1157
H -2.3126 -1.0102 -1.0839
H -2.7836 -1.7162 0.5727
H 0.2541 -0.6525 -0.3428
H 2.1959 1.2499 -1.7355
H 2.1579 0.9127 0.0029
H 3.9246 -0.4037 -1.0850
H 2.6799 -1.4554 -0.3999
H 3.4101 -1.9871 -2.6943
H 1.1259 -2.5645 -1.9050
H 1.3310 -2.3547 -3.6575
H -0.7216 3.1594 -1.3177
H -2.5831 1.2876 2.2990
H 0.2722 0.7747 2.0318
H -0.5335 1.2421 3.5387
H -0.0225 -1.6221 2.5998
H -0.1448 -1.0406 4.2779

Harmonic vibrations (cm^-1): 27, 32, 48, 66, 73, 82, 100, 136, 150, 163, 232, 242, 267, 304, 329, 354, 370, 407, 430, 453, 488, 538, 552, 603, 629, 659, 681, 706, 725, 748, 762, 766, 784, 809, 830, 859, 890, 900, 912, 964, 976, 985, 994, 998, 1019, 1057, 1072, 1105, 1118, 1143, 1177, 1190, 1193, 1211, 1225, 1239, 1253, 1274, 1294, 1301, 1307, 1313, 1338, 1344, 1392, 1408, 1428, 1446, 1474, 1480, 1482, 1484, 1501, 1507, 1671, 1682, 1828, 2933, 2960, 3018, 3035, 3048, 3073, 3096, 3108, 3114, 3116, 3125, 3146, 3146, 3245, 3532, 3574
Zero-point energy: 167.6 kcal/mol
Entropy at 298.15 K (vibrations below 60 cm^-1 counted as 60): 558.8 J/(mol K)
Rotational constants (GHz): 0.507, 0.266, 0.211

C=C(/C(=N/O)S(N)(=O)=O)c1onnc1CO, C6H8N4O5S:

24
C=C(/C(=N/O)S(N)(=O)=O)c1onnc1CO C6H8N4O5S
C -1.5421 -1.3767 -2.0344
C -0.8186 -0.6443 -1.1799
C -0.5712 -1.1300 0.1968
N -1.5805 -1.2560 0.9715
O -1.2470 -1.7870 2.2128
S 1.1193 -1.6168 0.6078
N 1.4907 -0.9029 2.0013
O 1.0801 -3.0220 0.8134
O 1.9233 -1.0191 -0.4035
C -0.2304 0.6339 -1.5676
O 0.0337 0.8433 -2.8585
N 0.5742 2.1579 -2.9558
N 0.6032 2.6489 -1.8024
C 0.1102 1.7570 -0.8752
C 0.0429 2.1238 0.5639
O 1.2719 1.9026 1.2563
H -1.7232 -1.0344 -3.0424
H -1.9478 -2.3280 -1.7259
H -2.1001 -1.8404 2.6513
H 1.5472 0.1110 1.9156
H 0.9356 -1.2428 2.7732
H -0.2465 3.1721 0.6423
H -0.7028 1.5224 1.0776
H 1.9777 2.3276 0.7619

Harmonic vibrations (cm^-1): 36, 53, 65, 95, 130, 160, 172, 186, 203, 220, 249, 264, 297, 326, 332, 377, 405, 425, 431, 479, 494, 520, 557, 591, 639, 654, 680, 692, 710, 745, 756, 786, 812, 912, 958, 964, 995, 1008, 1044, 1093, 1134, 1147, 1210, 1215, 1221, 1304, 1367, 1386, 1419, 1431, 1436, 1448, 1457, 1512, 1608, 1623, 1660, 1687, 3064, 3132, 3166, 3268, 3416, 3617, 3824, 3830
Zero-point energy: 104.5 kcal/mol
Entropy at 298.15 K (vibrations below 60 cm^-1 counted as 60): 516.9 J/(mol K)
Rotational constants (GHz): 0.769, 0.410, 0.361

C=C(/C(=N\O)S(N)(=O)=O)c1onnc1CO, C6H8N4O5S:

24
C=C(/C(=N\O)S(N)(=O)=O)c1onnc1CO C6H8N4O5S
C -2.3463 1.2342 0.6371
C -1.2903 0.5896 0.1271
C -0.4832 -0.3181 0.9722
N -0.4863 -1.5912 0.9537
O -1.3767 -2.0899 0.0091
S 0.6182 0.4450 2.1580
N 1.8045 -0.6180 2.4244
O -0.1237 0.5998 3.3629
O 1.1768 1.5689 1.4832
C -0.8408 0.7727 -1.2448
O -1.5389 1.5994 -2.0276
N -0.8811 1.6171 -3.2907
N 0.1170 0.8632 -3.2168
C 0.2146 0.2895 -1.9660
C 1.3270 -0.6583 -1.6595
O 2.1113 -0.2836 -0.5344
H -2.6250 1.0927 1.6707
H -2.9283 1.9096 0.0283
H -1.2941 -3.0406 0.1236
H 2.2804 -0.8491 1.5576
H 1.4854 -1.4283 2.9365
H 1.9418 -0.7307 -2.5572
H 0.9344 -1.6475 -1.4314
H 2.2034 0.6736 -0.5163

Harmonic vibrations (cm^-1): 23, 63, 84, 109, 121, 140, 158, 173, 182, 210, 244, 278, 303, 323, 334, 360, 387, 428, 458, 464, 475, 502, 530, 588, 611, 660, 678, 694, 716, 729, 752, 796, 848, 909, 967, 979, 993, 1012, 1066, 1075, 1126, 1154, 1210, 1218, 1230, 1286, 1362, 1386, 1413, 1422, 1430, 1445, 1462, 1520, 1604, 1610, 1668, 1700, 3060, 3111, 3165, 3267, 3488, 3621, 3808, 3822
Zero-point energy: 104.4 kcal/mol
Entropy at 298.15 K (vibrations below 60 cm^-1 counted as 60): 517.8 J/(mol K)
Rotational constants (GHz): 0.801, 0.396, 0.366

C=C(C(=O)Nc1ccno1)c1cccc(Cl)c1, C12H9ClN2O2:

26
C=C(C(=O)Nc1ccno1)c1cccc(Cl)c1 C12H9ClN2O2
C -1.5010 -1.5718 -1.9964
C -0.7711 -0.8285 -1.1586
C 0.2048 -1.5566 -0.2801
O 0.5094 -2.7187 -0.4489
N 0.7063 -0.8139 0.7618
C 1.5844 -1.3135 1.6962
C 2.1622 -2.5227 1.9131
C 2.9493 -2.2745 3.0677
N 2.8573 -1.0459 3.5018
O 1.9709 -0.4154 2.6117
C -0.9343 0.6420 -1.0636
C 0.1572 1.5039 -1.2094
C -0.0224 2.8806 -1.1488
C -1.2863 3.4205 -0.9403
C -2.3655 2.5594 -0.7955
Cl -3.9450 3.2122 -0.5307
C -2.2043 1.1819 -0.8512
H -2.2235 -1.1177 -2.6590
H -1.3610 -2.6424 -2.0218
H 0.4168 0.1441 0.8740
H 2.0364 -3.4196 1.3418
H 3.5862 -2.9591 3.6025
H 1.1428 1.0961 -1.3892
H 0.8252 3.5396 -1.2699
H -1.4376 4.4881 -0.8878
H -3.0571 0.5317 -0.7196

Harmonic vibrations (cm^-1): 23, 34, 52, 77, 94, 140, 145, 186, 218, 282, 314, 326, 368, 383, 414, 426, 464, 483, 548, 604, 630, 651, 690, 699, 713, 732, 781, 801, 810, 816, 863, 900, 911, 915, 927, 929, 967, 983, 999, 1015, 1027, 1046, 1103, 1116, 1138, 1187, 1201, 1227, 1267, 1286, 1322, 1335, 1371, 1429, 1451, 1511, 1515, 1579, 1612, 1640, 1655, 1669, 1757, 3158, 3185, 3203, 3206, 3219, 3252, 3260, 3322, 3610
Zero-point energy: 118.9 kcal/mol
Entropy at 298.15 K (vibrations below 60 cm^-1 counted as 60): 510.3 J/(mol K)
Rotational constants (GHz): 0.796, 0.205, 0.182